Calculated conformers of CC#CC[C@H](Cl)CN (gas phase, atoms numbered as in the SMILES, hydrogens last, from a machine-learned potential, ±0.1 kcal/mol)

conformer: shape | energy above the lowest (kcal/mol)
1: C3-C4-C5-Cl6 -180°; C4-C5-C7-N8 56°; C5-C7-N8-H17 54° | 0.00
2: C3-C4-C5-Cl6 -174°; C4-C5-C7-N8 -178°; C5-C7-N8-H17 62° | 0.07
3: C3-C4-C5-Cl6 -172°; C4-C5-C7-N8 58°; C5-C7-N8-H17 -170° | 0.10
4: C3-C4-C5-Cl6 67°; C4-C5-C7-N8 -171°; C5-C7-N8-H17 -65° | 1.11
5: C3-C4-C5-Cl6 -65°; C4-C5-C7-N8 -179°; C5-C7-N8-H17 60° | 1.14

18
CC#CC[C@H](Cl)CN conformer 1, 0.00 kcal/mol
C 1.74 -2.54 1.34
C 1.42 -1.27 0.70
C 1.16 -0.21 0.17
C 0.81 1.04 -0.48
C -0.45 0.89 -1.33
Cl -0.80 2.47 -2.11
C -1.68 0.42 -0.56
N -2.08 1.24 0.57
H 2.54 -3.05 0.82
H 2.05 -2.38 2.38
H 0.87 -3.20 1.35
H 0.64 1.82 0.26
H 1.62 1.38 -1.12
H -0.26 0.20 -2.15
H -1.47 -0.59 -0.20
H -2.52 0.36 -1.25
H -2.20 2.20 0.29
H -1.38 1.21 1.30

18
CC#CC[C@H](Cl)CN conformer 2, 0.07 kcal/mol
C 2.80 -1.07 1.78
C 1.95 -0.74 0.64
C 1.26 -0.46 -0.31
C 0.40 -0.13 -1.44
C -1.07 -0.06 -1.02
Cl -2.07 0.16 -2.50
C -1.35 1.07 -0.05
N -2.72 1.17 0.44
H 2.83 -2.14 1.94
H 3.82 -0.72 1.62
H 2.43 -0.60 2.69
H 0.69 0.84 -1.87
H 0.51 -0.87 -2.23
H -1.38 -1.01 -0.60
H -0.69 0.94 0.81
H -1.08 2.02 -0.53
H -2.97 0.34 0.95
H -3.36 1.25 -0.34

18
CC#CC[C@H](Cl)CN conformer 3, 0.10 kcal/mol
C 1.04 -3.09 -1.16
C 1.03 -1.67 -0.81
C 1.04 -0.50 -0.52
C 1.02 0.93 -0.18
C -0.39 1.49 -0.36
Cl -0.31 3.28 -0.16
C -1.40 0.92 0.62
N -0.99 1.17 1.99
H 1.09 -3.22 -2.24
H 1.90 -3.59 -0.71
H 0.14 -3.58 -0.80
H 1.33 1.08 0.85
H 1.71 1.47 -0.83
H -0.73 1.33 -1.38
H -2.38 1.33 0.37
H -1.43 -0.15 0.45
H -1.57 0.64 2.63
H -1.10 2.15 2.22

18
CC#CC[C@H](Cl)CN conformer 4, 1.11 kcal/mol
C -1.21 1.58 2.81
C -1.22 1.01 1.46
C -1.22 0.52 0.36
C -1.22 -0.07 -0.97
C -0.03 -0.98 -1.26
Cl -0.12 -2.45 -0.22
C 1.31 -0.30 -1.04
N 2.39 -1.15 -1.52
H -1.13 2.67 2.76
H -2.13 1.33 3.34
H -0.37 1.20 3.38
H -2.14 -0.64 -1.12
H -1.21 0.72 -1.73
H -0.08 -1.35 -2.28
H 1.38 -0.02 0.02
H 1.30 0.62 -1.63
H 2.42 -2.00 -0.96
H 3.28 -0.68 -1.40